Tautomeric equilibria, calculated (gas phase, 298.15 K, ±0.4 kcal/mol)

{"tautomer_a": "CC(=O)Nc1cnco1", "tautomer_b": "C=C(O)Nc1cnco1", "delta_h_a_to_b_kcal_per_mol": 24.0, "delta_g_a_to_b_kcal_per_mol": 24.1}
{"tautomer_a": "CC(=O)Nc1cnco1", "tautomer_b": "CC(O)=Nc1cnco1", "delta_h_a_to_b_kcal_per_mol": 7.2, "delta_g_a_to_b_kcal_per_mol": 8.0}
{"tautomer_a": "CC(=O)c1cnco1", "tautomer_b": "C=C(O)c1cnco1", "delta_h_a_to_b_kcal_per_mol": 11.1, "delta_g_a_to_b_kcal_per_mol": 11.6}
{"tautomer_a": "NC(=O)c1cnco1", "tautomer_b": "N=C(O)c1cnco1", "delta_h_a_to_b_kcal_per_mol": 11.6, "delta_g_a_to_b_kcal_per_mol": 12.2}